Reaction enthalpies from bond strengths, computed (isolated molecules, 298.15 K, bond dissociation enthalpies in kJ/mol, from a machine-learned potential, ±2 kJ/mol)

CC#Cc1cc(CC)no1 + ammonia, N -> CCc1cc(N)on1 + propyne, C#CC; broken C-C in CC#Cc1cc(CC)no1 605.1, N-H in ammonia, N 448.6; formed C-N in CCc1cc(N)on1 468.5, C-H in propyne, C#CC 558.1; ΔH 1053.7 - 1026.6 = 27.1 kJ/mol